Conformers (computed, gas phase, atoms numbered as in the SMILES, hydrogens last, ±0.1 kcal/mol)

C#CC[C@](O)(CBr)OC:

| conformer | shape | relative energy (kcal/mol) |
| --- | --- | --- |
| 1 | C2-C3-C4-O5 -176°; C3-C4-O5-H13 -171°; C3-C4-C6-Br7 171°; C3-C4-O8-C9 -56° | 0.00 |
| 2 | C2-C3-C4-O5 66°; C3-C4-O5-H13 -168°; C3-C4-C6-Br7 172°; C3-C4-O8-C9 -64° | 1.00 |
| 3 | C2-C3-C4-O5 58°; C3-C4-O5-H13 50°; C3-C4-C6-Br7 -65°; C3-C4-O8-C9 176° | 1.10 |
| 4 | C2-C3-C4-O5 -175°; C3-C4-O5-H13 -174°; C3-C4-C6-Br7 63°; C3-C4-O8-C9 -52° | 1.23 |
| 5 | C2-C3-C4-O5 -50°; C3-C4-O5-H13 44°; C3-C4-C6-Br7 60°; C3-C4-O8-C9 -174° | 1.56 |

C#C[C@]1(OCCO)O[C@H]1C:

| conformer | shape | relative energy (kcal/mol) |
| --- | --- | --- |
| 1 | C2-C3-O4-C5 -54°; C3-O4-C5-C6 -55°; O4-C5-C6-O7 -55°; C5-C6-O7-H16 73°; hydrogen bond O7-H···O8 2.14 Å | 0.00 |
| 2 | C2-C3-O4-C5 -59°; C3-O4-C5-C6 -95°; O4-C5-C6-O7 74°; C5-C6-O7-H16 -56°; hydrogen bond O7-H···O8 1.95 Å | 0.48 |
| 3 | C2-C3-O4-C5 -66°; C3-O4-C5-C6 174°; O4-C5-C6-O7 -63°; C5-C6-O7-H16 53° | 1.15 |
| 4 | C2-C3-O4-C5 -65°; C3-O4-C5-C6 -179°; O4-C5-C6-O7 62°; C5-C6-O7-H16 -55° | 1.45 |
| 5 | C2-C3-O4-C5 64°; C3-O4-C5-C6 -179°; O4-C5-C6-O7 62°; C5-C6-O7-H16 -54° | 3.09 |

C#C[C@]1(OCCO)O[C@@H]1C:

| conformer | shape | relative energy (kcal/mol) |
| --- | --- | --- |
| 1 | C2-C3-O4-C5 -58°; C3-O4-C5-C6 -93°; O4-C5-C6-O7 74°; C5-C6-O7-H16 -58°; hydrogen bond O7-H···O8 1.95 Å | 0.00 |
| 2 | C2-C3-O4-C5 -65°; C3-O4-C5-C6 175°; O4-C5-C6-O7 -63°; C5-C6-O7-H16 53° | 0.68 |
| 3 | C2-C3-O4-C5 68°; C3-O4-C5-C6 171°; O4-C5-C6-O7 -61°; C5-C6-O7-H16 57° | 2.45 |
| 4 | C2-C3-O4-C5 -64°; C3-O4-C5-C6 -178°; O4-C5-C6-O7 -180°; C5-C6-O7-H16 -71° | 3.06 |
| 5 | C2-C3-O4-C5 -63°; C3-O4-C5-C6 -177°; O4-C5-C6-O7 -178°; C5-C6-O7-H16 -177° | 3.22 |